**Electron affinities of radicals (calculated, gas phase, 298.15 K, ±0.5 kcal/mol)**

radical,anion,electron affinity (kcal/mol)
[O]C(Cc1ccco1)C(O)CO,[O-]C(Cc1ccco1)C(O)CO,71.3
[O]C(CO)C(O)Cc1ccco1,[O-]C(CO)C(O)Cc1ccco1,74.1